## Reaction enthalpies from bond strengths (calculated, gas phase, 298.15 K, bond dissociation enthalpies in kcal/mol, ±0.5 kcal/mol)

Nc1nncn1C(=O)O + S (hydrogen sulfide) → NS + O=C(O)n1cnnc1
Broken: N-C in Nc1nncn1C(=O)O 116.0, S-H in S (hydrogen sulfide) 90.9
Formed: N-S in NS 66.6, C-H in O=C(O)n1cnnc1 119.6
ΔH = 206.9 - 186.2 = 20.7 kcal/mol

C=CCCC(C=C)C=C + Cl (hydrogen chloride) → C=CCCl + C=CC(C)C=C
Broken: C-C in C=CCCC(C=C)C=C 75.8, Cl-H in Cl (hydrogen chloride) 103.0
Formed: C-Cl in C=CCCl 69.4, C-H in C=CC(C)C=C 102.1
ΔH = 178.8 - 171.5 = 7.3 kcal/mol

CC(=O)CC(C)(C)Cl + OO (hydrogen peroxide) → CC(=O)CO + CC(C)(O)Cl
Broken: C-C in CC(=O)CC(C)(C)Cl 80.7, O-O in OO (hydrogen peroxide) 50.1
Formed: C-O in CC(=O)CO 90.4, C-O in CC(C)(O)Cl 96.8
ΔH = 130.8 - 187.2 = -56.4 kcal/mol

N#CCCN=C[SiH3] + OO (hydrogen peroxide) → N#CO + OCCN=C[SiH3]
Broken: C-C in N#CCCN=C[SiH3] 121.6, O-O in OO (hydrogen peroxide) 50.1
Formed: C-O in N#CO 117.6, C-O in OCCN=C[SiH3] 96.1
ΔH = 171.7 - 213.7 = -42.0 kcal/mol